# Enthalpies of isomers, computed (gas phase, 298.15 K, from a machine-learned potential, ±0.9 kJ/mol)

## C6H4F6O2

| isomer | relative enthalpy (kJ/mol) |
| --- | --- |
| O=C1O[C@@H](C(F)(F)F)C[C@@H]1C(F)(F)F | 0 |
| O=C1O[C@@H](C(F)(F)F)C[C@H]1C(F)(F)F | 4 |

## C9H17NO

| isomer | relative enthalpy (kJ/mol) |
| --- | --- |
| CC[C@@H]1CCC[C@H]1NC(C)=O | 0 |
| CC[C@@H]1CCC[C@@H]1NC(C)=O | 4 |

## C17H26ClO3PS

| isomer | relative enthalpy (kJ/mol) |
| --- | --- |
| CP(C)C1(S(=O)(=O)[C@@H]2CCc3ccoc3C[C@@H](Cl)C2)CCCC1 | 0 |
| CP(C)C1(S(=O)(=O)[C@@H]2CCc3ccoc3C[C@H](Cl)C2)CCCC1 | 17 |

## C9H20OSi

| isomer | relative enthalpy (kJ/mol) |
| --- | --- |
| C[Si](C)(C)[C@@H]1CC[C@@H](CO)C1 | 0 |
| C[Si](C)(C)[C@@H]1CC[C@H](CO)C1 | 0 |

## C8H14FN

| isomer | relative enthalpy (kJ/mol) |
| --- | --- |
| C/N=C(/CCF)C1CCC1 | 0 |
| C/N=C(\CCF)C1CCC1 | 2 |

## C4H10N2OS

| isomer | relative enthalpy (kJ/mol) |
| --- | --- |
| C[S@@](=O)[C@H]1C[N@]1CN | 0 |
| C[S@@](=O)[C@@H]1C[N@@]1CN | 1 |
| C[S@@](=O)[C@H]1C[N@@]1CN | 3 |
| C[S@@](=O)[C@@H]1C[N@]1CN | 10 |